## Geometry and vibrations of CC(=O)O[C@H](C[S@@](C)=O)c1ccc(F)cc1, C11H13FO3S (computed, isolated molecules, Å, at the energy minimum)

29
C11H13FO3S
C -0.8127 -1.6473 -3.6950
H 1.7487 -2.9737 2.7326
H -2.0391 3.6134 0.5539
H 1.0006 -0.9537 -1.5343
H -0.1075 -2.3192 -1.1956
H 2.4172 -1.3837 3.0736
H -0.9995 -2.6703 -3.3742
H 2.0071 0.8053 0.0887
C -1.1691 2.9832 0.4477
H 2.1958 3.2904 0.1468
C -0.2629 -0.6901 0.2048
H -1.2609 -0.9842 0.5234
H 1.2192 -2.0833 4.1853
C 0.0041 -1.2343 -1.1889
C 1.2373 2.7984 0.2173
C 1.1181 1.4152 0.1821
C -0.1317 0.8069 0.2840
H -2.2384 1.1245 0.5004
H -1.4724 -1.3846 -4.5178
S -1.2062 -0.5370 -2.3398
C 0.0853 3.5542 0.3465
O -2.5380 -0.9389 -1.8247
C -1.2691 1.5970 0.4193
C 0.4174 -1.3489 2.3650
O -0.5930 -0.8864 2.8199
F 0.1936 4.8923 0.3788
H 0.2261 -1.5064 -3.9897
C 1.5196 -1.9950 3.1477
O 0.7103 -1.3438 1.0422

Harmonic vibrations (cm^-1): 29, 37, 45, 47, 52, 82, 87, 134, 167, 210, 220, 222, 246, 294, 338, 367, 379, 412, 420, 461, 491, 558, 560, 609, 640, 674, 701, 727, 732, 750, 831, 842, 853, 917, 925, 949, 960, 979, 981, 1003, 1034, 1066, 1072, 1079, 1110, 1117, 1171, 1177, 1229, 1256, 1265, 1271, 1318, 1324, 1333, 1356, 1397, 1411, 1446, 1455, 1462, 1476, 1480, 1488, 1554, 1647, 1660, 1811, 3042, 3045, 3065, 3106, 3121, 3141, 3148, 3158, 3182, 3182, 3194, 3215, 3219
Zero-point energy: 587.5 kJ/mol
Entropy at 298.15 K (vibrations below 60 cm^-1 counted as 60): 552.6 J/(mol K)
Rotational constants (GHz): 0.467, 0.385, 0.248